Conformers of C1C[C@H]2[C@@H]3COCN[C@H]3[C@H]2NCN1 (calculated, gas phase, atoms numbered as in the SMILES, hydrogens last, ±0.004 eV)

| conformer | shape | relative energy (eV) |
| --- | --- | --- |
| 1 | C3 on C4 equatorial; C10 on C9 equatorial | 0.000 |
| 2 | C3 on C4 equatorial; C10 on C9 equatorial | 0.171 |
| 3 | differs in other angles | 0.172 |
| 4 | C3 on C4 equatorial; C10 on C9 equatorial | 0.264 |
| 5 | C3 on C4 equatorial; C10 on C9 equatorial | 0.275 |